Conformers of N#C[C@@]1(NN)CCN[C@H](NO)C1, computed (gas phase, atoms numbered as in the SMILES, hydrogens last, machine-learned potential, ±0.1 kcal/mol)

conformer: shape, ΔE (kcal/mol)
1: C2-C3-N4-N5 -55°; C3-N4-N5-H14 -155°; N8-C9-N10-O11 59°; C9-N10-O11-H23 122°; C2 on C3 axial; N4 on C3 equatorial; N10 on C9 equatorial, 0.00
2: C2-C3-N4-N5 -51°; C3-N4-N5-H14 -82°; N8-C9-N10-O11 -57°; C9-N10-O11-H23 -126°; C2 on C3 axial; N4 on C3 equatorial; N10 on C9 equatorial, 1.05
3: C2-C3-N4-N5 51°; C3-N4-N5-H14 82°; N8-C9-N10-O11 -176°; C9-N10-O11-H23 -123°; C2 on C3 axial; N4 on C3 equatorial; N10 on C9 equatorial, 1.45
4: C2-C3-N4-N5 63°; C3-N4-N5-H14 35°; N8-C9-N10-O11 59°; C9-N10-O11-H23 122°; C2 on C3 axial; N4 on C3 equatorial; N10 on C9 equatorial, 2.08
5: C2-C3-N4-N5 55°; C3-N4-N5-H14 -87°; N8-C9-N10-O11 69°; C9-N10-O11-H23 -126°; C2 on C3 axial; N4 on C3 equatorial; N10 on C9 equatorial, 2.36